# Conformers, calculated (isolated molecules, atoms numbered as in the SMILES, hydrogens last, ±0.1 kcal/mol)

## Oc1cccnc1/C=N\[C@@H]1Cc2nn[nH]c2S1

conformer	shape	energy above the lowest (kcal/mol)
1	H18-O1-C2-C3 1°; N6-C7-C8-N9 12°; C8-N9-C10-C11 -178°	0.00
2	H18-O1-C2-C3 171°; N6-C7-C8-N9 -31°; C8-N9-C10-C11 -154°	0.05
3	H18-O1-C2-C3 -168°; N6-C7-C8-N9 32°; C8-N9-C10-C11 174°	0.37
4	H18-O1-C2-C3 172°; N6-C7-C8-N9 123°; C8-N9-C10-C11 -129°	0.40
5	H18-O1-C2-C3 3°; N6-C7-C8-N9 27°; C8-N9-C10-C11 -99°	1.20

## C[C@@](N)(O)CCO

conformer	shape	energy above the lowest (kcal/mol)
1	C1-C2-N3-H11 171°; C1-C2-O4-H13 65°; C1-C2-C5-C6 58°; C2-C5-C6-O7 64°; C5-C6-O7-H18 -42°; hydrogen bond O7-H···N3 1.99 Å	0.00
2	C1-C2-N3-H11 53°; C1-C2-O4-H13 167°; C1-C2-C5-C6 168°; C2-C5-C6-O7 55°; C5-C6-O7-H18 179°; hydrogen bond O4-H···O7 1.99 Å	0.45
3	C1-C2-N3-H11 -61°; C1-C2-O4-H13 -174°; C1-C2-C5-C6 -175°; C2-C5-C6-O7 -68°; C5-C6-O7-H18 49°; hydrogen bond O7-H···N3 2.01 Å	0.56
4	C1-C2-N3-H11 -46°; C1-C2-O4-H13 -75°; C1-C2-C5-C6 -66°; C2-C5-C6-O7 -72°; C5-C6-O7-H18 47°; hydrogen bond O7-H···O4 1.97 Å	1.07
5	C1-C2-N3-H11 -51°; C1-C2-O4-H13 161°; C1-C2-C5-C6 177°; C2-C5-C6-O7 64°; C5-C6-O7-H18 -168°; hydrogen bond O4-H···O7 1.92 Å	1.64

## CN(C)c1cccc2ccccc12 (1-dimethylaminonaphthalene)

conformer	shape	energy above the lowest (kcal/mol)
1	C1-N2-C4-C5 -108°	0.00
2	C1-N2-C4-C5 -111°	4.59

## NN(/C=N/O)c1c[nH]c(NCc2cc[nH]c2)c1

conformer	shape	energy above the lowest (kcal/mol)
1	H18-N1-N2-C3 53°; N1-N2-C3-N4 3°; C3-N4-O5-H21 179°; N1-N2-C6-C7 -2°; N8-C9-N10-C11 44°	0.00
2	H18-N1-N2-C3 52°; N1-N2-C3-N4 3°; C3-N4-O5-H21 -180°; N1-N2-C6-C7 137°; N8-C9-N10-C11 48°	0.35
3	H18-N1-N2-C3 -124°; N1-N2-C3-N4 -178°; C3-N4-O5-H21 -177°; N1-N2-C6-C7 -1°; N8-C9-N10-C11 -79°	0.79
4	H18-N1-N2-C3 66°; N1-N2-C3-N4 -7°; C3-N4-O5-H21 180°; N1-N2-C6-C7 4°; N8-C9-N10-C11 94°	0.88
5	H18-N1-N2-C3 -119°; N1-N2-C3-N4 177°; C3-N4-O5-H21 179°; N1-N2-C6-C7 -178°; N8-C9-N10-C11 179°	1.72

## CN(C)Cc1c(Sc2cncc3nccnc23)cccc1[N+](=O)[O-]

conformer	shape	energy above the lowest (kcal/mol)
1	C1-N2-C4-C5 -75°; N2-C4-C5-C6 126°; C5-C6-S7-C8 70°; C6-S7-C8-C9 6°; C20-C21-N22-O23 130°	0.00
2	C1-N2-C4-C5 162°; N2-C4-C5-C6 123°; C5-C6-S7-C8 112°; C6-S7-C8-C9 125°; C20-C21-N22-O23 128°	0.78
3	C1-N2-C4-C5 -173°; N2-C4-C5-C6 84°; C5-C6-S7-C8 -61°; C6-S7-C8-C9 139°; C20-C21-N22-O23 126°	1.35
4	C1-N2-C4-C5 163°; N2-C4-C5-C6 -67°; C5-C6-S7-C8 84°; C6-S7-C8-C9 23°; C20-C21-N22-O23 132°	1.59

## Cc1cc(S(N)(=O)=O)cc2cc[nH]c12

conformer	shape	energy above the lowest (kcal/mol)
1	C3-C4-S5-N6 -84°; C4-S5-N6-H19 66°	0.00
2	C3-C4-S5-N6 78°; C4-S5-N6-H19 -128°	0.13